Computed reaction thermochemistry (isolated molecules, 298.15 K, ±2 kJ/mol)

reaction: reaction enthalpy (kJ/mol), ΔG (kJ/mol), log10 K
CC=CCSC + C → C=CCSC + CC: 22, 20, -3.4
CC=CCSC + OO → CC=CCS(C)=O + O: -218, -211, 37.0
CC=CCl + Cl → CCC(Cl)Cl: -52, -6, 1.1
CC=CCl + O → CCC(O)Cl: -56, -8, 1.4
CC=CN(C)C + ClCl → CC=CN(C)CCl + Cl: -142, -140, 24.6
CC=CN(C)C + Cl → CC(Cl)CN(C)C: -48, -3, 0.5